Relaxed molecules, computed positions (Å). Atoms in the order of the SMILES, hydrogens last

atom  x (Å)   y (Å)   z (Å)
N1    -2.286  0.303   -1.489
C2    -1.615  -0.025  -0.351
O3    -1.961  0.377   0.745
C4    -0.439  -0.918  -0.553
C5    0.096   -1.640  0.647
C6    0.899   -0.515  0.069
C7    1.044   0.755   0.801
C8    2.155   1.481   0.713
Br9   2.387   3.097   1.652
H10   -3.017  0.986   -1.415
H11   -1.904  0.099   -2.391
H12   -0.373  -1.413  -1.512
H13   -0.427  -1.434  1.569
H14   0.456   -2.648  0.510
H15   1.756   -0.798  -0.526
H16   0.217   1.080   1.419
H17   3.011   1.211   0.111

Bonds of each atom but hydrogen, with their lengths:
N1: C2 1.361, H10 1.003, H11 1.001
C2: N1 1.361, O3 1.218, C4 1.490
O3: C2 1.218
C4: C2 1.490, C5 1.499, C6 1.530, H12 1.081
C5: C4 1.499, C6 1.498, H13 1.080, H14 1.079
C6: C4 1.530, C5 1.498, C7 1.473, H15 1.081
C7: C6 1.473, C8 1.330, H16 1.082
C8: C7 1.330, Br9 1.883, H17 1.081
Br9: C8 1.883

Double bonds: C2=O3, C7=C8

C7=C8 E: C6 and Br9 on opposite sides

SMILES: NC(=O)[C@@H]1C[C@@H]1/C=C/Br

atom  x (Å)   y (Å)   z (Å)
C1    0.098   2.231   3.874
C2    0.734   1.433   2.831
C3    1.264   0.778   1.964
C4    1.885   -0.014  0.920
C5    2.364   0.637   -0.356
C6    1.273   -0.059  -0.456
C7    0.133   -0.569  -1.174
C8    -0.852  -1.281  -0.487
C9    -1.961  -1.781  -1.157
C10   -2.062  -1.558  -2.518
F11   -3.129  -2.039  -3.175
C12   -1.105  -0.857  -3.232
C13   -0.005  -0.360  -2.551
H14   0.238   3.294   3.686
H15   0.526   2.001   4.849
H16   -0.972  2.033   3.917
H17   2.411   -0.894  1.280
H18   3.109   1.286   -0.774
H19   -0.743  -1.433  0.578
H20   -2.736  -2.332  -0.645
H21   -1.231  -0.710  -4.294
H22   0.758   0.192   -3.084

Bonds of each atom but hydrogen, with their lengths:
C1: C2 1.459, H14 1.089, H15 1.089, H16 1.089
C2: C1 1.459, C3 1.209
C3: C2 1.209, C4 1.450
C4: C3 1.450, C5 1.510, C6 1.507, H17 1.087
C5: C4 1.510, C6 1.298, H18 1.073
C6: C4 1.507, C5 1.298, C7 1.441
C7: C6 1.441, C8 1.396, C13 1.400
C8: C7 1.396, C9 1.389, H19 1.081
C9: C8 1.389, C10 1.383, H20 1.080
C10: C9 1.383, F11 1.342, C12 1.385
F11: C10 1.342
C12: C10 1.385, C13 1.386, H21 1.080
C13: C7 1.400, C12 1.386, H22 1.082

Double bond: C5=C6
Triple bond: C2#C3
Aromatic bonds: C7:C8, C7:C13, C8:C9, C9:C10, C10:C12, C12:C13

SMILES: CC#C[C@@H]1C=C1c1ccc(F)cc1

atom  x (Å)   y (Å)   z (Å)
C1    2.159   2.261   1.804
C2    0.979   2.035   1.185
C3    0.856   0.565   0.934
C4    2.189   0.028   1.366
C5    2.936   1.019   1.900
C6    2.363   -1.275  0.749
C7    1.476   -1.390  -0.259
C8    0.647   -0.127  -0.442
C9    -0.791  -0.355  -0.818
C10   -1.397  0.398   -1.820
C11   -2.737  0.206   -2.145
C12   -3.487  -0.750  -1.468
C13   -2.889  -1.511  -0.467
C14   -1.553  -1.314  -0.146
H15   2.500   3.217   2.174
H16   0.195   2.758   1.023
H17   0.080   0.169   1.602
H18   3.955   0.953   2.251
H19   3.115   -2.005  1.010
H20   1.374   -2.244  -0.914
H21   1.120   0.487   -1.213
H22   -0.815  1.142   -2.350
H23   -3.192  0.798   -2.925
H24   -4.527  -0.900  -1.718
H25   -3.466  -2.257  0.060
H26   -1.090  -1.910  0.632

Bonds of each atom but hydrogen, with their lengths:
C1: C2 1.352, C5 1.468, H15 1.080
C2: C1 1.352, C3 1.496, H16 1.079
C3: C2 1.496, C4 1.501, C8 1.554, H17 1.098
C4: C3 1.501, C5 1.351, C6 1.452
C5: C1 1.468, C4 1.351, H18 1.080
C6: C4 1.452, C7 1.348, H19 1.080
C7: C6 1.348, C8 1.522, H20 1.081
C8: C3 1.554, C7 1.522, C9 1.504, H21 1.093
C9: C8 1.504, C10 1.392, C14 1.397
C10: C9 1.392, C11 1.392, H22 1.083
C11: C10 1.392, C12 1.391, H23 1.080
C12: C11 1.391, C13 1.392, H24 1.080
C13: C12 1.392, C14 1.388, H25 1.080
C14: C9 1.397, C13 1.388, H26 1.084

Double bonds: C1=C2, C4=C5, C6=C7
Aromatic bonds: C9:C10, C9:C14, C10:C11, C11:C12, C12:C13, C13:C14

SMILES: C1=C[C@@H]2C(=C1)C=C[C@H]2c1ccccc1

atom  x (Å)   y (Å)   z (Å)
O1    1.387   1.547   0.340
N2    1.094   0.699   1.149
C3    0.087   -0.274  0.655
C4    -0.380  -0.035  -0.760
Cl5   -1.583  -1.278  -1.190
H6    0.550   -1.254  0.774
H7    -0.734  -0.228  1.371
H8    0.435   -0.109  -1.471
H9    -0.856  0.933   -0.870

Bonds of each atom but hydrogen, with their lengths:
O1: N2 1.208
N2: O1 1.208, C3 1.485
C3: N2 1.485, C4 1.509, H6 1.090, H7 1.090
C4: C3 1.509, Cl5 1.782, H8 1.084, H9 1.084
Cl5: C4 1.782

Double bond: O1=N2

SMILES: O=NCCCl